**Enthalpies of homolysis of C=Cc1ccc2ccc(OC(C)=O)cc2n1 (calculated, isolated molecules, 298.15 K, from a machine-learned potential, ±3 kJ/mol)**

bond: radicals formed; enthalpy of homolysis (kJ/mol)
- C-C: [CH]=C + CC(=O)Oc1ccc2cc[c]nc2c1; 466.4
- C-O: C=Cc1ccc2cc[c]cc2n1 + CC([O])=O; 418.8
- C-O: C=Cc1ccc2ccc([O])cc2n1 + C[C]=O; 316.0
- C-C: C=Cc1ccc2ccc(O[C]=O)cc2n1 + [CH3]; 389.9
- C-H: [CH]=Cc1ccc2ccc(OC(C)=O)cc2n1 + [H]; 463.1
- C-H: C=[C]c1ccc2ccc(OC(C)=O)cc2n1 + [H]; 440.8
- C-H: C=Cc1[c]cc2ccc(OC(C)=O)cc2n1 + [H]; 469.8
- C-H: C=Cc1c[c]c2ccc(OC(C)=O)cc2n1 + [H]; 470.7
- C-H: C=Cc1ccc2[c]cc(OC(C)=O)cc2n1 + [H]; 473.4
- C-H: C=Cc1ccc2c[c]c(OC(C)=O)cc2n1 + [H]; 477.9
- C-H: [CH2]C(=O)Oc1ccc2ccc(C=C)nc2c1 + [H]; 412.2
- C-H: C=Cc1ccc2ccc(OC(C)=O)[c]c2n1 + [H]; 489.7